## Reaction energies, calculated (isolated molecules, 298.15 K, machine-learned potential, ±0.6 kcal/mol)

reaction	type	reaction enthalpy (kcal/mol)	ΔG (kcal/mol)	log10 K
N#CCC1CCCCC1 + ClCl ⇌ N#CCC1CCCC(Cl)C1 + Cl	chlorination of a saturated carbon	-32.0	-31.4	23.0
N#CCC1CCCCC1 + C ⇌ C#N + CCC1CCCCC1	exchange of groups with methane	11.4	10.9	-8.0
N#CCC1CCCCC1 + C ⇌ CC#N + CC1CCCCC1	exchange of groups with methane	2.7	1.5	-1.1
N#CCC1CCCCC1 + O ⇌ NC(=O)CC1CCCCC1	addition of water to the C≡N bond	-16.3	-5.5	4.0
N#CCC1CCCCC1 + ClCl ⇌ N#CCC1CCC(Cl)CC1 + Cl	chlorination of a saturated carbon	-31.9	-31.4	23.0
NC(=O)C1CCCCC1 + ClCl ⇌ NC(=O)C1CCC(Cl)CC1 + Cl	chlorination of a saturated carbon	-32.3	-31.8	23.3
NC(=O)C1CCCCC1 + O ⇌ N + O=C(O)C1CCCCC1	hydrolysis of the C(=O)-N bond	0.5	1.2	-0.9
NC(=O)C1CCCCC1 + ClCl ⇌ NC(=O)C1CCCC(Cl)C1 + Cl	chlorination of a saturated carbon	-32.5	-31.7	23.2
NC(=O)C1CCCCC1 + C ⇌ CC1CCCCC1 + NC=O	exchange of groups with methane	7.9	6.2	-4.6
NC1CCC(Br)CC1 + ClCl ⇌ NC1(Cl)CCC(Br)CC1 + Cl	chlorination of a saturated carbon	-37.9	-36.7	26.9
NC1CCC(Br)CC1 + Cl ⇌ NC1CCC(Cl)CC1 + Br	exchange of bromine for chlorine	1.9	1.9	-1.4
NC1CCC(Br)CC1 + ClCl ⇌ NC1CCC(Br)CC1Cl + Cl	chlorination of a saturated carbon	-31.8	-31.1	22.8
NC1CCC(Br)CC1 + N ⇌ NC1CCC(N)CC1 + Br	exchange of bromine for amino	5.6	6.6	-4.8
NC1CCC(Br)CC1 ⇌ NC1CC=CCC1 + Br	loss of hydrogen bromide	18.4	7.3	-5.4
NC1CCCCC1 + ClCl ⇌ NC1(Cl)CCCCC1 + Cl	chlorination of a saturated carbon	-38.0	-37.0	27.1
NC1CCCCC1 + ClCl ⇌ NC1CCCC(Cl)C1 + Cl	chlorination of a saturated carbon	-32.1	-31.6	23.2